## Reaction enthalpies from bond strengths (computed, gas phase, 298.15 K, bond dissociation enthalpies in kcal/mol, ±0.6 kcal/mol)

CC(=O)OCSCc1ccncc1 + OO (hydrogen peroxide) -> OCSCc1ccncc1 + CC(=O)OO (peracetic acid): ΔH -2.6 kcal/mol
  broken: C-O in CC(=O)OCSCc1ccncc1 82.5, O-O in OO (hydrogen peroxide) 50.1
  formed: C-O in OCSCc1ccncc1 89.4, O-O in CC(=O)OO (peracetic acid) 45.8

CC(C)(C)CSCC1CC1 + CCl (chloromethane) -> CCSCC1CC1 + CC(C)(C)Cl: ΔH -4.9 kcal/mol
  broken: C-C in CC(C)(C)CSCC1CC1 79.2, C-Cl in CCl (chloromethane) 83.6
  formed: C-C in CCSCC1CC1 82.3, C-Cl in CC(C)(C)Cl 85.4